Computed reaction enthalpies from bond strengths (gas phase, 298.15 K, bond dissociation enthalpies in kJ/mol, machine-learned potential, ±2 kJ/mol)

C=C(C)CF + CCl -> CCF + C=C(C)Cl; broken C-C in C=C(C)CF 418.0, C-Cl in CCl 349.7; formed C-C in CCF 388.2, C-Cl in C=C(C)Cl 393.3; ΔH 767.7 - 781.5 = -13.8 kJ/mol

C#CC(C)(C)CCC + BrBr -> Br + C#CC(C)(C)CCCBr; broken H-C in C#CC(C)(C)CCC 424.0, Br-Br in BrBr 192.5; formed H-Br in Br 364.7, C-Br in C#CC(C)(C)CCCBr 299.7; ΔH 616.5 - 664.4 = -47.9 kJ/mol

COC(=O)C=CC=O + C -> CC + O=CC=CC(=O)O; broken C-O in COC(=O)C=CC=O 374.3, C-H in C 438.0; formed C-C in CC 376.5, O-H in O=CC=CC(=O)O 463.6; ΔH 812.3 - 840.1 = -27.8 kJ/mol